Electron affinities of radicals, calculated (isolated molecules, 298.15 K, ±2 kJ/mol)

| radical | anion | electron affinity (kJ/mol) |
| --- | --- | --- |
| N#CCNC(=O)[C](N)Cl | N#CCNC(=O)[C-](N)Cl | 163.7 |
| NC(=O)[CH]OC(=O)NCBr | NC(=O)[CH-]OC(=O)NCBr | 171.6 |
| N#C[CH]NC(=O)C(N)Cl | N#C[CH-]NC(=O)C(N)Cl | 181.3 |
| [CH2]C(=O)Nc1csc(S)n1 | [CH2-]C(=O)Nc1csc(S)n1 | 193.9 |
| CC(=O)Nc1csc([S])n1 | CC(=O)Nc1csc([S-])n1 | 270.4 |
| CC(=O)[N]c1csc(S)n1 | CC(=O)[N-]c1csc(S)n1 | 274.1 |
| [NH]C(=O)COC(=O)NCBr | [NH-]C(=O)COC(=O)NCBr | 321.7 |
| N#CC[N]C(=O)C(N)Cl | N#CC[N-]C(=O)C(N)Cl | 372.9 |